## Enthalpies of homolysis (computed, isolated molecules, 298.15 K, machine-learned potential, ±2 kJ/mol)

### COc1ncccc1OC(C)=O

bond: radicals formed | enthalpy of homolysis (kJ/mol)
- C-O: methyl radical, [CH3] + CC(=O)Oc1cccnc1[O] | 298
- C-O: COc1ncccc1[O] + acetyl radical, C[C]=O | 309
- C-C: COc1ncccc1O[C]=O + methyl radical, [CH3] | 395
- C-H: [CH2]C(=O)Oc1cccnc1OC + hydrogen atom, [H] | 413
- C-H: [CH2]Oc1ncccc1OC(C)=O + hydrogen atom, [H] | 414
- C-O: COc1[c]cccn1 + CC([O])=O | 420
- C-O: methoxy radical, C[O] + CC(=O)Oc1[c]nccc1 | 438
- C-H: COc1n[c]ccc1OC(C)=O + hydrogen atom, [H] | 456
- C-H: COc1nc[c]cc1OC(C)=O + hydrogen atom, [H] | 479
- C-H: COc1ncc[c]c1OC(C)=O + hydrogen atom, [H] | 479

### CC(C)(C)c1ccnc(C(=O)O)c1

- C-C: methyl radical, [CH3] + C[C](C)c1ccnc(C(=O)O)c1 | 317
- C-C: tert-butyl radical, C[C](C)C + O=C(O)c1c[c]ccn1 | 420
- C-H: [CH2]C(C)(C)c1ccnc(C(=O)O)c1 + hydrogen atom, [H] | 428
- C-C: CC(C)(C)c1c[c]ncc1 + O=[C]O | 432
- C-H: CC(C)(C)c1c[c]nc(C(=O)O)c1 + hydrogen atom, [H] | 455
- O-H: CC(C)(C)c1ccnc(C([O])=O)c1 + hydrogen atom, [H] | 472
- C-H: CC(C)(C)c1[c]cnc(C(=O)O)c1 + hydrogen atom, [H] | 473
- C-O: CC(C)(C)c1ccnc([C]=O)c1 + hydroxyl radical, [OH] | 473
- C-H: CC(C)(C)c1[c]c(C(=O)O)ncc1 + hydrogen atom, [H] | 479

### CC(=O)OC=Cc1ccccc1

- C-O: acetyl radical, C[C]=O + [O]C=Cc1ccccc1 | 284
- C-C: methyl radical, [CH3] + O=[C]OC=Cc1ccccc1 | 401
- C-H: [CH2]C(=O)OC=Cc1ccccc1 + hydrogen atom, [H] | 411
- C-O: CC([O])=O + [CH]=Cc1ccccc1 | 418
- C-H: CC(=O)OC=[C]c1ccccc1 + hydrogen atom, [H] | 444
- C-H: CC(=O)OC=Cc1[c]cccc1 + hydrogen atom, [H] | 469
- C-H: CC(=O)OC=Cc1c[c]ccc1 + hydrogen atom, [H] | 471
- C-H: CC(=O)O[C]=Cc1ccccc1 + hydrogen atom, [H] | 471
- C-H: CC(=O)OC=Cc1cc[c]cc1 + hydrogen atom, [H] | 473
- C-C: [CH]=COC(C)=O + phenyl radical, [c]1ccccc1 | 496

### N#CCCN=Cc1ccc(C#N)cc1

- C-C: [CH2]C#N + [CH2]N=Cc1ccc(C#N)cc1 | 279
- C-N: [CH2]CC#N + [N]=Cc1ccc(C#N)cc1 | 332
- C-H: N#CC[CH]N=Cc1ccc(C#N)cc1 + hydrogen atom, [H] | 348
- C-H: N#C[CH]CN=Cc1ccc(C#N)cc1 + hydrogen atom, [H] | 396
- C-H: N#CCCN=[C]c1ccc(C#N)cc1 + hydrogen atom, [H] | 417
- C-C: [CH]=NCCC#N + N#Cc1cc[c]cc1 | 449
- C-H: N#CCCN=Cc1[c]cc(C#N)cc1 + hydrogen atom, [H] | 477
- C-H: N#CCCN=Cc1c[c]c(C#N)cc1 + hydrogen atom, [H] | 479
- C-C: [C]#N + [CH2]CN=Cc1ccc(C#N)cc1 | 508
- C-C: N#CCCN=Cc1cc[c]cc1 + [C]#N | 558

### O=C(Cc1nc(S(=O)(=O)c2ccnnc2)n[nH]1)c1ncsn1

- C-S: O=C(Cc1nc([S](=O)=O)n[nH]1)c1ncsn1 + [c]1ccnnc1 | 333
- C-C: O=[C]c1ncsn1 + [CH2]c1nc(S(=O)(=O)c2ccnnc2)n[nH]1 | 336
- C-S: O=C(Cc1n[c]n[nH]1)c1ncsn1 + O=[S](=O)c1ccnnc1 | 349
- C-H: O=C([CH]c1nc(S(=O)(=O)c2ccnnc2)n[nH]1)c1ncsn1 + hydrogen atom, [H] | 354
- C-C: O=[C]Cc1nc(S(=O)(=O)c2ccnnc2)n[nH]1 + [c]1ncsn1 | 417
- C-C: [CH2]C(=O)c1ncsn1 + O=S(=O)(c1ccnnc1)c1n[c][nH]n1 | 453
- C-H: O=C(Cc1nc(S(=O)(=O)c2c[c]nnc2)n[nH]1)c1ncsn1 + hydrogen atom, [H] | 458
- N-H: O=C(CC1=NC(S(=O)(=O)c2ccnnc2)=N[N]1)c1ncsn1 + hydrogen atom, [H] | 462
- C-H: O=C(Cc1nc(S(=O)(=O)c2[c]nncc2)n[nH]1)c1ncsn1 + hydrogen atom, [H] | 464
- C-H: O=C(Cc1nc(S(=O)(=O)c2ccnnc2)n[nH]1)c1n[c]sn1 + hydrogen atom, [H] | 474
- C-H: O=C(Cc1nc(S(=O)(=O)c2[c]cnnc2)n[nH]1)c1ncsn1 + hydrogen atom, [H] | 476

### C#CC1OCC(C(O)CC)(S(C)(=O)=O)CCN1C(=O)c1nncs1

- C-S: C#CC1OC[C](C(O)CC)CCN1C(=O)c1nncs1 + C[S](=O)=O | 289
- C-S: C#CC1OCC(C(O)CC)([S](=O)=O)CCN1C(=O)c1nncs1 + methyl radical, [CH3] | 295
- C-C: C#CC1OC[C](S(C)(=O)=O)CCN1C(=O)c1nncs1 + CC[CH]O | 348
- C-C: C#CC1OCC([CH]O)(S(C)(=O)=O)CCN1C(=O)c1nncs1 + ethyl radical, [CH2]C | 350
- C-H: C#C[C]1OCC(C(O)CC)(S(C)(=O)=O)CCN1C(=O)c1nncs1 + hydrogen atom, [H] | 365
- C-C: C#CC1OCC(C([CH2])O)(S(C)(=O)=O)CCN1C(=O)c1nncs1 + methyl radical, [CH3] | 377
- C-H: C#CC1OCC([C](O)CC)(S(C)(=O)=O)CCN1C(=O)c1nncs1 + hydrogen atom, [H] | 387
- C-O: C#CC1OCC([CH]CC)(S(C)(=O)=O)CCN1C(=O)c1nncs1 + hydroxyl radical, [OH] | 390
- C-H: C#CC1OCC(C(O)CC)(S(C)(=O)=O)[CH]CN1C(=O)c1nncs1 + hydrogen atom, [H] | 406
- C-N: C#CC1[N]CCC(C(O)CC)(S(C)(=O)=O)CO1 + O=[C]c1nncs1 | 407
- C-H: C#CC1OCC(C(O)CC)(S(C)(=O)=O)C[CH]N1C(=O)c1nncs1 + hydrogen atom, [H] | 411
- C-H: C#CC1O[CH]C(C(O)CC)(S(C)(=O)=O)CCN1C(=O)c1nncs1 + hydrogen atom, [H] | 412
- C-H: C#CC1OCC(C(O)[CH]C)(S(C)(=O)=O)CCN1C(=O)c1nncs1 + hydrogen atom, [H] | 416
- C-C: C#CC1OCC(C(O)CC)(S(C)(=O)=O)CCN1[C]=O + [c]1nncs1 | 419
- C-H: C#CC1OCC(C(O)C[CH2])(S(C)(=O)=O)CCN1C(=O)c1nncs1 + hydrogen atom, [H] | 426
- C-H: C#CC1OCC(C(O)CC)(S([CH2])(=O)=O)CCN1C(=O)c1nncs1 + hydrogen atom, [H] | 437
- O-H: C#CC1OCC(C([O])CC)(S(C)(=O)=O)CCN1C(=O)c1nncs1 + hydrogen atom, [H] | 446
- C-H: C#CC1OCC(C(O)CC)(S(C)(=O)=O)CCN1C(=O)c1nn[c]s1 + hydrogen atom, [H] | 477
- C-C: [C]#C + CCC(O)C1(S(C)(=O)=O)CCN(C(=O)c2nncs2)[CH]OC1 | 491
- C-H: [C]#CC1OCC(C(O)CC)(S(C)(=O)=O)CCN1C(=O)c1nncs1 + hydrogen atom, [H] | 558